# Reaction enthalpies from bond strengths (computed, gas phase, 298.15 K, bond dissociation enthalpies in kJ/mol, ±2 kJ/mol)

COP(=O)(OC)OCC=CCC=O + O (water) -> COP(=O)(O)OCC=CCC=O + CO (methanol): ΔH 5.8 kJ/mol
  broken: P-O in COP(=O)(OC)OCC=CCC=O 471.2, O-H in O (water) 496.4
  formed: P-O in COP(=O)(O)OCC=CCC=O 523.7, O-H in CO (methanol) 438.1